# Bond dissociation enthalpies, calculated (isolated molecules, 298.15 K, ±2 kJ/mol)

## CCC(Br)c1ccc(C)cc1

| bond | radicals formed | bond dissociation enthalpy (kJ/mol) |
| --- | --- | --- |
| C-C | [CH3] + [CH2]C(Br)c1ccc(C)cc1 | 368 |
| C-C | [CH2]C + Cc1ccc([CH]Br)cc1 | 326 |
| C-Br | CC[CH]c1ccc(C)cc1 + [Br] | 250 |
| C-C | CC[CH]Br + Cc1cc[c]cc1 | 427 |
| C-C | CCC(Br)c1cc[c]cc1 + [CH3] | 433 |
| C-H | [CH2]CC(Br)c1ccc(C)cc1 + [H] | 426 |
| C-H | C[CH]C(Br)c1ccc(C)cc1 + [H] | 400 |
| C-H | CC[C](Br)c1ccc(C)cc1 + [H] | 367 |
| C-H | CCC(Br)c1[c]cc(C)cc1 + [H] | 471 |
| C-H | CCC(Br)c1c[c]c(C)cc1 + [H] | 471 |
| C-H | [CH2]c1ccc(C(Br)CC)cc1 + [H] | 379 |

## CCC(Br)c1ccc(Cl)cc1

| bond | radicals formed | bond dissociation enthalpy (kJ/mol) |
| --- | --- | --- |
| C-C | [CH3] + [CH2]C(Br)c1ccc(Cl)cc1 | 369 |
| C-C | [CH2]C + Clc1ccc([CH]Br)cc1 | 326 |
| C-Br | CC[CH]c1ccc(Cl)cc1 + [Br] | 247 |
| C-C | CC[CH]Br + Clc1cc[c]cc1 | 428 |
| C-Cl | CCC(Br)c1cc[c]cc1 + [Cl] | 406 |
| C-H | [CH2]CC(Br)c1ccc(Cl)cc1 + [H] | 426 |
| C-H | C[CH]C(Br)c1ccc(Cl)cc1 + [H] | 400 |
| C-H | CC[C](Br)c1ccc(Cl)cc1 + [H] | 367 |
| C-H | CCC(Br)c1[c]cc(Cl)cc1 + [H] | 473 |
| C-H | CCC(Br)c1c[c]c(Cl)cc1 + [H] | 479 |

## CCC(Br)c1ccc(N)cc1

| bond | radicals formed | bond dissociation enthalpy (kJ/mol) |
| --- | --- | --- |
| C-C | [CH3] + [CH2]C(Br)c1ccc(N)cc1 | 368 |
| C-C | [CH2]C + Nc1ccc([CH]Br)cc1 | 324 |
| C-Br | CC[CH]c1ccc(N)cc1 + [Br] | 249 |
| C-C | CC[CH]Br + Nc1cc[c]cc1 | 431 |
| C-N | CCC(Br)c1cc[c]cc1 + [NH2] | 438 |
| C-H | [CH2]CC(Br)c1ccc(N)cc1 + [H] | 425 |
| C-H | C[CH]C(Br)c1ccc(N)cc1 + [H] | 405 |
| C-H | CC[C](Br)c1ccc(N)cc1 + [H] | 366 |
| C-H | CCC(Br)c1[c]cc(N)cc1 + [H] | 471 |
| C-H | CCC(Br)c1c[c]c(N)cc1 + [H] | 474 |
| N-H | CCC(Br)c1ccc([NH])cc1 + [H] | 380 |